**Calculated proton affinities of COS(=O)(=O)OCc1ccc(C)cc1 (gas phase, 298.15 K, ±2 kJ/mol)**

ion formed: atom; proton affinity (kJ/mol)
COS(=O)(=[OH+])OCc1ccc(C)cc1: O; 810.6
C[OH+]S(=O)(=O)OCc1ccc(C)cc1: O; 766.5
COS(=O)(=O)[OH+]Cc1ccc(C)cc1: O; 745.9